Effects of one substituent, calculated (gas phase, 298.15 K, machine-learned potential, ±0.6 kcal/mol)

**Bond dissociation enthalpy**

| substituent | molecule | product | bond dissociation enthalpy (kcal/mol) |
| --- | --- | --- | --- |
| 2-hydroxyethyl | NCC(O)CCO | NC[CH]CCO + [OH] | 96.8 |
| H | NCCO | [CH2]CN + [OH] | 96.7 |
| chloro | NCC(O)Cl | NC[CH]Cl + [OH] | 99.6 |
| fluoromethyl | NCC(O)CF | NC[CH]CF + [OH] | 98.0 |
| ethyl | CCC(O)CN | CC[CH]CN + [OH] | 98.8 |
| hydroxymethyl | NCC(O)CO | NC[CH]CO + [OH] | 99.2 |
| mercapto | NCC(O)S | NC[CH]S + [OH] | 91.6 |
| benzyl | NCC(O)Cc1ccccc1 | NC[CH]Cc1ccccc1 + [OH] | 99.3 |
| methoxycarbonyl | COC(=O)C(O)CN | COC(=O)[CH]CN + [OH] | 91.8 |
| 4-pyridyl | NCC(O)c1ccncc1 | NC[CH]c1ccncc1 + [OH] | 87.5 |
| aminomethyl | NCC(O)CN | NC[CH]CN + [OH] | 99.6 |

| substituent | molecule | product | bond dissociation enthalpy (kcal/mol) |
| --- | --- | --- | --- |
| aminomethyl | NCCC(N)(O)c1ccc(N)cc1 | NCC[C](O)c1ccc(N)cc1 + [NH2] | 76.8 |
| hydroxy | Nc1ccc(C(N)(O)CO)cc1 | Nc1ccc([C](O)CO)cc1 + [NH2] | 79.0 |
| formyl | Nc1ccc(C(N)(O)CC=O)cc1 | Nc1ccc([C](O)CC=O)cc1 + [NH2] | 78.2 |
| fluoro | Nc1ccc(C(N)(O)CF)cc1 | Nc1ccc([C](O)CF)cc1 + [NH2] | 79.4 |
| H | CC(N)(O)c1ccc(N)cc1 | C[C](O)c1ccc(N)cc1 + [NH2] | 78.2 |
| 2-thienyl | Nc1ccc(C(N)(O)Cc2cccs2)cc1 | Nc1ccc([C](O)Cc2cccs2)cc1 + [NH2] | 79.3 |

**Deprotonation enthalpy**

| substituent | molecule | product | deprotonation enthalpy (kcal/mol) |
| --- | --- | --- | --- |
| methylsulfonyl | CC(=O)OCC(=O)OCS(C)(=O)=O | CC(=O)OCC(=O)O[CH-]S(C)(=O)=O | 358.6 |
| cyano | CC(=O)OCC(=O)OCC#N | CC(=O)OCC(=O)O[CH-]C#N | 361.2 |
| carboxy | CC(=O)OCC(=O)OCC(=O)O | CC(=O)OCC(=O)O[CH-]C(=O)O | 357.1 |
| nitro | CC(=O)OCC(=O)OC[N+](=O)[O-] | CC(=O)OCC(=O)O[CH-][N+](=O)[O-] | 348.1 |
| formyl | CC(=O)OCC(=O)OCC=O | CC(=O)OCC(=O)O[CH-]C=O | 350.0 |
| acetyl | CC(=O)COC(=O)COC(C)=O | CC(=O)[CH-]OC(=O)COC(C)=O | 352.6 |
| methoxycarbonyl | COC(=O)COC(=O)COC(C)=O | COC(=O)[CH-]OC(=O)COC(C)=O | 359.1 |
| carbamoyl | CC(=O)OCC(=O)OCC(N)=O | CC(=O)OCC(=O)O[CH-]C(N)=O | 365.1 |